Bond dissociation enthalpies, computed (gas phase, 298.15 K, ±1.9 kJ/mol):

**ONC1CCCN1**

{"bond": "N-O", "radicals_formed": "[OH] + [NH]C1CCCN1", "bond_dissociation_enthalpy_kj_per_mol": 266.2}
{"bond": "C-N", "radicals_formed": "[NH]O + [CH]1CCCN1", "bond_dissociation_enthalpy_kj_per_mol": 279.1}
{"bond": "O-H", "radicals_formed": "[O]NC1CCCN1 + [H]", "bond_dissociation_enthalpy_kj_per_mol": 319.5}
{"bond": "N-H", "radicals_formed": "O[N]C1CCCN1 + [H]", "bond_dissociation_enthalpy_kj_per_mol": 336.2}
{"bond": "C-H", "radicals_formed": "ON[C]1CCCN1 + [H]", "bond_dissociation_enthalpy_kj_per_mol": 384.9}
{"bond": "C-H", "radicals_formed": "ONC1[CH]CCN1 + [H]", "bond_dissociation_enthalpy_kj_per_mol": 410.1}
{"bond": "C-H", "radicals_formed": "ONC1C[CH]CN1 + [H]", "bond_dissociation_enthalpy_kj_per_mol": 406.6}
{"bond": "C-H", "radicals_formed": "ONC1CC[CH]N1 + [H]", "bond_dissociation_enthalpy_kj_per_mol": 379.3}
{"bond": "N-H", "radicals_formed": "ONC1CCC[N]1 + [H]", "bond_dissociation_enthalpy_kj_per_mol": 397.5}

**NCC=CC(=O)CBr**

{"bond": "C-N", "radicals_formed": "[NH2] + [CH2]C=CC(=O)CBr", "bond_dissociation_enthalpy_kj_per_mol": 285.7}
{"bond": "C-C", "radicals_formed": "[CH2]N + [CH]=CC(=O)CBr", "bond_dissociation_enthalpy_kj_per_mol": 397.8}
{"bond": "C-C", "radicals_formed": "[CH]=CCN + O=[C]CBr", "bond_dissociation_enthalpy_kj_per_mol": 404.7}
{"bond": "C-C", "radicals_formed": "NCC=C[C]=O + [CH2]Br", "bond_dissociation_enthalpy_kj_per_mol": 338.8}
{"bond": "C-Br", "radicals_formed": "[CH2]C(=O)C=CCN + [Br]", "bond_dissociation_enthalpy_kj_per_mol": 262.3}
{"bond": "N-H", "radicals_formed": "[NH]CC=CC(=O)CBr + [H]", "bond_dissociation_enthalpy_kj_per_mol": 424.2}
{"bond": "C-H", "radicals_formed": "N[CH]C=CC(=O)CBr + [H]", "bond_dissociation_enthalpy_kj_per_mol": 299.8}
{"bond": "C-H", "radicals_formed": "NC[C]=CC(=O)CBr + [H]", "bond_dissociation_enthalpy_kj_per_mol": 451.1}
{"bond": "C-H", "radicals_formed": "NCC=[C]C(=O)CBr + [H]", "bond_dissociation_enthalpy_kj_per_mol": 451.6}
{"bond": "C-H", "radicals_formed": "NCC=CC(=O)[CH]Br + [H]", "bond_dissociation_enthalpy_kj_per_mol": 389.1}

**C=C(C)C(C)N=[N+]=[N-]**

{"bond": "C-C", "radicals_formed": "C=[C]C(C)N=[N+]=[N-] + [CH3]", "bond_dissociation_enthalpy_kj_per_mol": 420.9}
{"bond": "C-C", "radicals_formed": "C=[C]C + C[CH]N=[N+]=[N-]", "bond_dissociation_enthalpy_kj_per_mol": 375.0}
{"bond": "C-C", "radicals_formed": "C=C(C)[CH]N=[N+]=[N-] + [CH3]", "bond_dissociation_enthalpy_kj_per_mol": 302.4}
{"bond": "C-N", "radicals_formed": "C=C(C)[CH]C + [N]=[N+]=[N-]", "bond_dissociation_enthalpy_kj_per_mol": 252.6}
{"bond": "C-H", "radicals_formed": "[CH]=C(C)C(C)N=[N+]=[N-] + [H]", "bond_dissociation_enthalpy_kj_per_mol": 469.9}
{"bond": "C-H", "radicals_formed": "[CH2]C(=C)C(C)N=[N+]=[N-] + [H]", "bond_dissociation_enthalpy_kj_per_mol": 373.2}
{"bond": "C-H", "radicals_formed": "C=C(C)[C](C)N=[N+]=[N-] + [H]", "bond_dissociation_enthalpy_kj_per_mol": 334.6}
{"bond": "C-H", "radicals_formed": "[CH2]C(N=[N+]=[N-])C(=C)C + [H]", "bond_dissociation_enthalpy_kj_per_mol": 430.0}

**CCCCC(C)N**

{"bond": "C-C", "radicals_formed": "[CH3] + [CH2]CCC(C)N", "bond_dissociation_enthalpy_kj_per_mol": 373.3}
{"bond": "C-C", "radicals_formed": "[CH2]C + [CH2]CC(C)N", "bond_dissociation_enthalpy_kj_per_mol": 366.1}
{"bond": "C-C", "radicals_formed": "[CH2]CC + [CH2]C(C)N", "bond_dissociation_enthalpy_kj_per_mol": 372.5}
{"bond": "C-C", "radicals_formed": "[CH2]CCC + C[CH]N", "bond_dissociation_enthalpy_kj_per_mol": 342.6}
{"bond": "C-C", "radicals_formed": "CCCC[CH]N + [CH3]", "bond_dissociation_enthalpy_kj_per_mol": 347.2}
{"bond": "C-N", "radicals_formed": "C[CH]CCCC + [NH2]", "bond_dissociation_enthalpy_kj_per_mol": 358.1}
{"bond": "C-H", "radicals_formed": "[CH2]CCCC(C)N + [H]", "bond_dissociation_enthalpy_kj_per_mol": 424.4}
{"bond": "C-H", "radicals_formed": "C[CH]CCC(C)N + [H]", "bond_dissociation_enthalpy_kj_per_mol": 411.9}
{"bond": "C-H", "radicals_formed": "CC[CH]CC(C)N + [H]", "bond_dissociation_enthalpy_kj_per_mol": 410.8}
{"bond": "C-H", "radicals_formed": "CCC[CH]C(C)N + [H]", "bond_dissociation_enthalpy_kj_per_mol": 416.1}
{"bond": "C-H", "radicals_formed": "CCCC[C](C)N + [H]", "bond_dissociation_enthalpy_kj_per_mol": 381.2}
{"bond": "C-H", "radicals_formed": "[CH2]C(N)CCCC + [H]", "bond_dissociation_enthalpy_kj_per_mol": 426.2}
{"bond": "N-H", "radicals_formed": "CCCCC(C)[NH] + [H]", "bond_dissociation_enthalpy_kj_per_mol": 420.6}

**CP(C)C1C=COC1**

{"bond": "C-P", "radicals_formed": "[CH3] + C[P]C1C=COC1", "bond_dissociation_enthalpy_kj_per_mol": 311.2}
{"bond": "C-P", "radicals_formed": "C[P]C + [CH]1C=COC1", "bond_dissociation_enthalpy_kj_per_mol": 231.4}
{"bond": "C-H", "radicals_formed": "[CH2]P(C)C1C=COC1 + [H]", "bond_dissociation_enthalpy_kj_per_mol": 405.3}
{"bond": "C-H", "radicals_formed": "CP(C)[C]1C=COC1 + [H]", "bond_dissociation_enthalpy_kj_per_mol": 333.4}
{"bond": "C-H", "radicals_formed": "CP(C)C1[C]=COC1 + [H]", "bond_dissociation_enthalpy_kj_per_mol": 494.2}
{"bond": "C-H", "radicals_formed": "CP(C)C1C=[C]OC1 + [H]", "bond_dissociation_enthalpy_kj_per_mol": 484.7}
{"bond": "C-H", "radicals_formed": "CP(C)C1[CH]OC=C1 + [H]", "bond_dissociation_enthalpy_kj_per_mol": 384.6}

**CC(=N)N**

{"bond": "C-C", "radicals_formed": "[CH3] + N=[C]N", "bond_dissociation_enthalpy_kj_per_mol": 379.4}
{"bond": "C-N", "radicals_formed": "C[C]=N + [NH2]", "bond_dissociation_enthalpy_kj_per_mol": 403.9}
{"bond": "C-H", "radicals_formed": "[CH2]C(=N)N + [H]", "bond_dissociation_enthalpy_kj_per_mol": 399.8}
{"bond": "N-H", "radicals_formed": "CC(=[N])N + [H]", "bond_dissociation_enthalpy_kj_per_mol": 402.3}
{"bond": "N-H", "radicals_formed": "CC([NH])=N + [H]", "bond_dissociation_enthalpy_kj_per_mol": 422.5}